## Calculated bonds broken and formed (isolated molecules, 298.15 K, bond dissociation enthalpies in kJ/mol, from a machine-learned potential, ±2 kJ/mol)

CC(F)S(C)(=O)=O + hydrogen bromide, Br -> bromomethane, CBr + CS(=O)(=O)CF: ΔH 47.9 kJ/mol
  broken: C-C in CC(F)S(C)(=O)=O 398.5, Br-H in hydrogen bromide, Br 364.7
  formed: C-Br in bromomethane, CBr 293.5, C-H in CS(=O)(=O)CF 421.8

CC(F)c1ccc(Cl)cc1 + ammonia, N -> NF + CCc1ccc(Cl)cc1: ΔH 217.0 kJ/mol
  broken: F-C in CC(F)c1ccc(Cl)cc1 425.0, N-H in ammonia, N 448.6
  formed: F-N in NF 291.8, C-H in CCc1ccc(Cl)cc1 364.8